Computed reaction energies (isolated molecules, 298.15 K, ±0.02 eV)

reaction	type	reaction enthalpy (eV)
CP(C)CC(=N)N + C ⇌ CC(=N)N + CP(C)C	exchange of groups with methane	0.130
CP(C)CC(=N)N + ClCl ⇌ CP(C)C(Cl)C(=N)N + Cl	chlorination of a saturated carbon	-1.209
CP(C)CC=N + C ⇌ CC=N + CP(C)C	exchange of groups with methane	0.124
CP(C)CC=N + ClCl ⇌ CP(C)C(Cl)C=N + Cl	chlorination of a saturated carbon	-1.191
CS(=O)C(=N)CCN + C ⇌ CCCN + CS(=O)C=N	exchange of groups with methane	0.472
CS(=O)C(=N)CCN + ClCl ⇌ CS(=O)C(=N)CC(N)Cl + Cl	chlorination of a saturated carbon	-1.489
CSC(=N)CB(O)O + C ⇌ CB(O)O + CSC(C)=N	exchange of groups with methane	0.210
CSC(=N)CB(O)O + [H][H] ⇌ CSC(N)CB(O)O	hydrogenation of the C=N bond	-0.784
CSC(C)=N + ClCl ⇌ CC(=N)SCCl + Cl	chlorination of a saturated carbon	-1.107
CSC(C)=N + [H][H] ⇌ CSC(C)N	hydrogenation of the C=N bond	-0.749
C[Si](C)(C)C(=N)CS + ClCl ⇌ C[Si](C)(C)C(=N)C(S)Cl + Cl	chlorination of a saturated carbon	-1.173
C[Si](C)(C)C(=N)CS + ClCl ⇌ C[Si](C)(CCl)C(=N)CS + Cl	chlorination of a saturated carbon	-1.097